Calculated isomers of C13H21N3O3 (isolated molecules, 298.15 K, from a machine-learned potential, ±1.2 kJ/mol)

isomer: enthalpy above the lowest of these (kJ/mol)
CCO[C@]1(C#N)[C@H](/C=N/O)[C@H]1COC1CCNCC1: 0
CCO[C@]1(C#N)[C@@H](/C=N\O)[C@H]1COC1CCNCC1: 7
CCO[C@]1(C#N)[C@H](/C=N\O)[C@H]1COC1CCNCC1: 9
CCO[C@]1(C#N)[C@@H](/C=N/O)[C@@H]1COC1CCNCC1: 10